Computed deprotonation enthalpies (isolated molecules, 298.15 K, from a machine-learned potential, ±2 kJ/mol):

CC(C)(C)CC(=O)OCCN

ion formed              atom  deprotonation enthalpy (kJ/mol)
CC(C)(C)[CH-]C(=O)OCCN  C     1532
CC(C)(C)CC(=O)OCC[NH-]  N     1625

CCC(=O)N(C)CC=O

ion formed           atom  deprotonation enthalpy (kJ/mol)
CCC(=O)N(C)[CH-]C=O  C     1458
C[CH-]C(=O)N(C)CC=O  C     1546

C=CC1CCCCC1C#N

ion formed         atom  deprotonation enthalpy (kJ/mol)
C=CC1CCCC[C-]1C#N  C     1559

CS(=O)COS(C)(=O)=O

ion formed               atom  deprotonation enthalpy (kJ/mol)
[CH2-]S(=O)(=O)OCS(C)=O  C     1473
CS(=O)[CH-]OS(C)(=O)=O   C     1491
[CH2-]S(=O)COS(C)(=O)=O  C     1498

COC(=O)C(c1cocn1)C(F)(F)F

ion formed                    atom  deprotonation enthalpy (kJ/mol)
COC(=O)[C-](c1cocn1)C(F)(F)F  C     1433

[N-]=[N+]=NC(=O)CCl

ion formed               atom  deprotonation enthalpy (kJ/mol)
[N-]=[N+]=NC(=O)[CH-]Cl  C     1455

Oc1cc2ccccc2o1

ion formed         atom  deprotonation enthalpy (kJ/mol)
[O-]c1cc2ccccc2o1  O     1373

CC(=O)SCc1ccccc1

ion formed             atom  deprotonation enthalpy (kJ/mol)
[CH2-]C(=O)SCc1ccccc1  C     1496

COC(O)CS(C)=O

ion formed          atom  deprotonation enthalpy (kJ/mol)
COC([O-])CS(C)=O    O     1479
[CH2-]S(=O)CC(O)OC  C     1528
COC(O)[CH-]S(C)=O   C     1536